## Proton affinities, computed (gas phase, 298.15 K, from a machine-learned potential, ±0.5 kcal/mol)

### CC(=O)CCc1ccccc1

ion formed: atom, proton affinity (kcal/mol)
- CC(=[OH+])CCc1ccccc1: O, 206.0

### CC(=O)CCc1ccncc1

- CC(=O)CCc1cc[nH+]cc1: N, 230.0
- CC(=[OH+])CCc1ccncc1: O, 199.7

### CC(=O)NCCCC#N

- CC(=[OH+])NCCCC#N: O, 215.2
- CC(=O)NCCCC#[NH+]: N, 199.0

### CC(=O)NCCCO

- CC(=[OH+])NCCCO: O, 223.0

### CC(=O)NCCCl

- CC(=[OH+])NCCCl: O, 211.7

### CC(=O)NCCOC(C)=O

- CC(=O)OCCNC(C)=[OH+]: O, 221.7